## Calculated electron affinities of radicals (isolated molecules, 298.15 K, from a machine-learned potential, ±0.02 eV)

radical	anion	electron affinity (eV)
C=CCO[CH]S(C)=O	C=CCO[CH-]S(C)=O	1.592
[CH2]S(=O)COCC=C	C=CCOCS([CH2-])=O	1.961
CC#CC[CH]C(=O)O	CC#CC[CH-]C(=O)O	1.809
CC#CCCC([O])=O	CC#CCCC(=O)[O-]	3.496